Acidities (calculated, isolated molecules, 298.15 K, machine-learned potential, ±0.02 eV):

NC1CC(C(F)F)CCC1F:

ion formed: atom | deprotonation enthalpy (eV)
- [NH-]C1CC(C(F)F)CCC1F: N | 16.555

NC1CC(Cl)C(Cl)CN1:

- NC1CC(Cl)C(Cl)C[N-]1: N | 16.217
- [NH-]C1CC(Cl)C(Cl)CN1: N | 16.452

NC1CC(F)NCN1:

- NC1CC(F)NC[N-]1: N | 16.388
- [NH-]C1CC(F)NCN1: N | 16.743

NC1CC(O)OCS1:

- NC1CC([O-])OCS1: O | 15.260

NC1CC(OCC2CCCCN2)NN1:

- NC1CC(OCC2CCCC[N-]2)NN1: N | 16.143
- [NH-]C1CC(OCC2CCCCN2)NN1: N | 16.648
- NC1CC(OCC2CCCCN2)N[N-]1: N | 16.737

NC1CC1CCO:

- NC1CC1CC[O-]: O | 16.030